## Isomers, calculated (gas phase, 298.15 K, machine-learned potential, ±1.2 kJ/mol)

### C13H24O4S

isomer,relative enthalpy (kJ/mol)
CC[C@@H]1C[C@@H](S(C)(=O)=O)[C@H](C(=O)OC)C[C@H]1CC,7
CC[C@@H]1C[C@@H](C(=O)OC)[C@@H](S(C)(=O)=O)C[C@@H]1CC,7
CC[C@@H]1C[C@@H](C(=O)OC)[C@@H](S(C)(=O)=O)C[C@H]1CC,3
CC[C@@H]1C[C@@H](C(=O)OC)[C@H](S(C)(=O)=O)C[C@@H]1CC,0

### C17H31ClN2O

isomer,relative enthalpy (kJ/mol)
CN([C@@H]1CCC[C@@H]2CCCC[C@@H]21)[C@@H]1N[C@H](Cl)CCC[C@@H]1O,56
CN([C@@H]1CCC[C@@H]2CCCC[C@@H]21)[C@H]1N[C@H](Cl)CCC[C@H]1O,31
CN([C@@H]1CCC[C@@H]2CCCC[C@H]21)[C@H]1N[C@@H](Cl)CCC[C@H]1O,18
CN([C@@H]1CCC[C@@H]2CCCC[C@H]21)[C@H]1N[C@@H](Cl)CCC[C@@H]1O,0

### C10H10O3S

isomer,relative enthalpy (kJ/mol)
CC(=O)O/C=C/[C@@H](C=O)c1cccs1,3
CC(=O)O/C=C\[C@@H](C=O)c1cccs1,0

### C6H7FN2O

isomer,relative enthalpy (kJ/mol)
N#C[C@@H]1CCN(F)C(=O)C1,198
Cc1cnc(F)c(NO)c1,152
OC[C@@H](F)c1cccnn1,132
CC(=O)c1cc(CF)n[nH]1,53
CC(=O)n1ncc(F)c1C,52
COc1nccc(CF)n1,39
OCCc1ccnc(F)n1,4
CC(=O)Nc1ccc(F)[nH]1,0